# Computed bonds broken and formed (gas phase, 298.15 K, bond dissociation enthalpies in kcal/mol, ±0.5 kcal/mol)

CN(C)c1ccc(Cl)o1 + C (methane) -> CCl (chloromethane) + CN(C)c1ccco1 (2-dimethylaminofuran): ΔH 2.5 kcal/mol
  broken: Cl-C in CN(C)c1ccc(Cl)o1 101.5, C-H in C (methane) 104.7
  formed: Cl-C in CCl (chloromethane) 83.6, C-H in CN(C)c1ccco1 (2-dimethylaminofuran) 120.1